## Bond dissociation enthalpies of CCCC(=O)NCC(=O)OC, computed (gas phase, 298.15 K, ±2 kJ/mol)

bond: radicals formed; bond dissociation enthalpy (kJ/mol)
C-C: [CH3] + [CH2]CC(=O)NCC(=O)OC; 380
C-C: [CH2]C + [CH2]C(=O)NCC(=O)OC; 364
C-C: [CH2]CC + COC(=O)CN[C]=O; 372
C-N: CCC[C]=O + COC(=O)C[NH]; 406
C-N: CCCC([NH])=O + [CH2]C(=O)OC; 387
C-C: [CH2]NC(=O)CCC + CO[C]=O; 366
C-O: CCCC(=O)NC[C]=O + C[O]; 425
C-O: CCCC(=O)NCC([O])=O + [CH3]; 375
C-H: [CH2]CCC(=O)NCC(=O)OC + [H]; 426
C-H: C[CH]CC(=O)NCC(=O)OC + [H]; 416
C-H: CC[CH]C(=O)NCC(=O)OC + [H]; 395
N-H: CCCC(=O)[N]CC(=O)OC + [H]; 455
C-H: CCCC(=O)N[CH]C(=O)OC + [H]; 352
C-H: [CH2]OC(=O)CNC(=O)CCC + [H]; 418